# Geometry and vibrations, calculated (gas phase, Å, at the energy minimum)

## CC(C)/C=N\OC(=O)CC(N)=O, C7H12N2O3

Frequencies (harmonic, cm-1): 16, 25, 44, 52, 88, 147, 190, 225, 246, 259, 297, 324, 373, 386, 412, 421, 511, 572, 580, 619, 646, 707, 786, 842, 886, 907, 924, 938, 961, 970, 982, 999, 1120, 1144, 1163, 1192, 1206, 1228, 1316, 1342, 1356, 1373, 1382, 1405, 1426, 1456, 1496, 1500, 1511, 1518, 1623, 1696, 1770, 1819, 3036, 3039, 3063, 3075, 3110, 3117, 3124, 3132, 3149, 3160, 3564, 3717
Zero-point energy: 512.4 kJ/mol
Entropy at 298.15 K (vibrations below 60 cm^-1 counted as 60): 484.4 J/(mol K)
Rotational constants (GHz): 2.038, 0.389, 0.347

24
CC(C)/C=N\OC(=O)CC(N)=O C7H12N2O3
C -0.724 0.478 2.463
N -1.202 -0.565 -0.991
H 1.854 1.735 -3.501
H -1.367 1.334 2.679
C 0.953 1.125 -3.456
H -0.856 -0.727 -2.915
C 0.778 0.540 -2.060
C -0.478 -0.278 -2.001
H 2.082 -1.166 -2.364
H 0.260 0.856 2.208
H 1.050 0.330 -4.197
O -2.311 -0.955 1.340
H 0.105 1.749 -3.738
N -1.580 -1.196 4.022
C -1.344 -0.248 1.297
H 1.860 -0.730 -0.666
H -1.492 -1.759 4.848
H -2.252 -1.424 3.309
O -0.641 0.045 0.173
O 0.342 -0.099 4.508
C -0.590 -0.318 3.759
H 0.687 1.347 -1.334
H 2.890 0.258 -1.709
C 1.975 -0.331 -1.671

## O=C[C@@H]1CCN(Cc2ccccc2)C(=O)C1, C13H15NO2

Frequencies (harmonic, cm-1): 23, 32, 54, 73, 98, 120, 175, 213, 219, 248, 285, 344, 388, 411, 414, 472, 480, 514, 577, 628, 639, 652, 714, 717, 728, 784, 824, 834, 867, 885, 914, 942, 958, 970, 994, 1011, 1016, 1018, 1048, 1050, 1094, 1107, 1132, 1168, 1173, 1186, 1199, 1204, 1235, 1267, 1279, 1293, 1298, 1332, 1338, 1356, 1362, 1381, 1391, 1409, 1428, 1469, 1479, 1488, 1495, 1498, 1532, 1538, 1633, 1653, 1713, 1778, 2920, 3001, 3008, 3042, 3054, 3054, 3068, 3114, 3116, 3137, 3166, 3180, 3188, 3197, 3207
Zero-point energy: 680.0 kJ/mol
Entropy at 298.15 K (vibrations below 60 cm^-1 counted as 60): 500.7 J/(mol K)
Rotational constants (GHz): 1.076, 0.280, 0.263

31
O=C[C@@H]1CCN(Cc2ccccc2)C(=O)C1 C13H15NO2
N 0.160 1.125 0.186
C 0.165 0.400 1.452
H 0.271 -0.078 -2.672
C -2.303 0.455 1.412
H -1.078 1.672 2.668
H -3.052 1.307 -0.462
H 1.054 0.711 2.003
H -1.089 -0.019 3.136
O -0.931 1.954 -1.621
C 1.301 -1.967 -2.751
H 3.766 -2.920 -0.632
H 0.750 -2.321 -3.611
C -3.596 0.578 2.172
O -3.670 0.820 3.352
H 2.210 1.424 0.146
H 1.337 1.860 -1.335
C -2.275 1.481 0.280
C 2.286 -2.767 -2.178
C 1.423 1.119 -0.546
H 0.270 -0.672 1.253
C -0.961 1.526 -0.476
C 1.744 -0.237 -1.124
H 3.285 -0.681 0.298
C 2.726 -1.043 -0.556
C 2.999 -2.304 -1.080
C -1.078 0.653 2.279
H -4.513 0.445 1.567
H -2.291 -0.548 0.968
H 2.498 -3.744 -2.589
C 1.030 -0.708 -2.229
H -2.436 2.482 0.689

## c1ccc2cc(CC3CC3)ccc2c1, C14H14

Frequencies (harmonic, cm-1): 32, 49, 80, 147, 181, 252, 290, 304, 376, 403, 413, 480, 494, 523, 553, 628, 655, 731, 757, 776, 781, 783, 808, 830, 846, 870, 883, 904, 918, 960, 968, 980, 982, 996, 1008, 1038, 1048, 1073, 1122, 1139, 1146, 1160, 1174, 1194, 1200, 1225, 1231, 1263, 1279, 1289, 1329, 1390, 1396, 1417, 1424, 1473, 1474, 1487, 1507, 1519, 1550, 1622, 1647, 1682, 3026, 3073, 3140, 3145, 3158, 3160, 3165, 3173, 3176, 3184, 3192, 3205, 3227, 3240
Zero-point energy: 624.5 kJ/mol
Entropy at 298.15 K (vibrations below 60 cm^-1 counted as 60): 442.1 J/(mol K)
Rotational constants (GHz): 1.866, 0.358, 0.324

28
c1ccc2cc(CC3CC3)ccc2c1 C14H14
H -2.913 -0.809 4.058
C -3.522 0.030 0.834
C 2.338 -0.123 -1.828
C 0.468 0.753 -0.415
H 1.767 -0.216 -2.742
C 0.199 0.361 0.872
H 1.011 0.239 1.580
C 1.876 0.972 -0.895
H -2.720 0.809 -1.629
H -0.594 -0.400 3.338
H 2.897 -1.468 -0.164
C -2.706 -0.509 3.041
H 1.947 1.938 -1.402
H 4.473 0.122 -1.295
H -4.335 0.151 0.130
C -0.613 0.913 -1.320
H -0.406 1.229 -2.335
C -1.413 -0.281 2.641
C 3.800 -0.445 -1.922
H 4.203 -0.727 -2.882
C -2.198 0.274 0.397
C -3.772 -0.353 2.127
C 2.855 -1.402 -1.242
C -1.904 0.681 -0.929
C -1.127 0.115 1.312
H 2.623 -2.328 -1.744
H -4.786 -0.538 2.453
H 2.551 1.012 -0.037

## N#CCOCOCc1ccc(F)cc1, C10H10FNO2

Frequencies (harmonic, cm-1): 24, 48, 54, 83, 97, 139, 206, 240, 271, 309, 343, 391, 418, 421, 425, 500, 530, 570, 645, 651, 726, 798, 832, 851, 876, 910, 943, 959, 978, 991, 1001, 1032, 1036, 1115, 1118, 1165, 1180, 1196, 1250, 1258, 1267, 1307, 1325, 1340, 1346, 1397, 1419, 1442, 1452, 1481, 1513, 1523, 1558, 1647, 1662, 2296, 3018, 3034, 3046, 3087, 3097, 3121, 3182, 3194, 3217, 3217
Zero-point energy: 489.1 kJ/mol
Entropy at 298.15 K (vibrations below 60 cm^-1 counted as 60): 476.4 J/(mol K)
Rotational constants (GHz): 1.586, 0.332, 0.285

24
N#CCOCOCc1ccc(F)cc1 C10H10FNO2
C -1.275 -2.375 0.279
H -1.720 -2.650 1.237
C -0.218 1.002 -0.567
N 2.680 -1.575 0.499
C 1.061 1.448 -0.241
H -1.288 -0.582 -1.537
F 0.453 4.974 0.208
H 1.877 0.739 -0.186
C 0.769 -3.327 0.944
C 0.233 3.673 -0.043
C -1.265 1.919 -0.623
C 1.296 2.792 0.024
O -0.233 -3.273 -0.041
H -2.261 1.578 -0.874
O -0.855 -1.063 0.421
H 0.419 -0.938 -1.211
H -1.848 3.992 -0.406
H 1.219 -4.316 0.900
H 2.281 3.157 0.278
C 1.833 -2.332 0.710
C -1.050 3.266 -0.363
H 0.359 -3.169 1.944
H -1.993 -2.489 -0.535
C -0.474 -0.450 -0.818